Proton affinities, computed (isolated molecules, 298.15 K, ±2 kJ/mol):

**CC#CC(C)OC(C)=O**

ion formed,atom,proton affinity (kJ/mol)
CC#CC(C)OC(C)=[OH+],O,857
CC#CC(C)[OH+]C(C)=O,O,777

**COC(=O)ONc1nc(C(N)=O)ns1**

ion formed,atom,proton affinity (kJ/mol)
COC(=O)ONc1[nH+]c(C(N)=O)ns1,N,912
COC(=O)ONc1nc(C(N)=[OH+])ns1,O,910
COC(=O)ONc1nc(C(N)=O)[nH+]s1,N,903
COC(=O)O[NH2+]c1nc(C(N)=O)ns1,N,801

**CS(=O)(=O)c1cnc(C(=O)O)nc1**

ion formed,atom,proton affinity (kJ/mol)
CS(=O)(=O)c1cnc(C(=O)O)[nH+]c1,N,863
CS(=O)(=O)c1cnc(C(O)=[OH+])nc1,O,828
CS(=O)(=[OH+])c1cnc(C(=O)O)nc1,O,763
CS(=O)(=O)c1cnc(C(=O)[OH2+])nc1,O,733

**CS(=O)(=O)c1ccc(C(F)(F)F)o1**

ion formed,atom,proton affinity (kJ/mol)
CS(=O)(=[OH+])c1ccc(C(F)(F)F)o1,O,789

**OOCC=CC(F)(F)F**

ion formed,atom,proton affinity (kJ/mol)
O[OH+]CC=CC(F)(F)F,O,735
[OH2+]OCC=CC(F)(F)F,O,722

**COCC(C)C(=O)OC**

ion formed,atom,proton affinity (kJ/mol)
COCC(C)C(=[OH+])OC,O,894

**O=CC1CCCC1C(=O)O**

ion formed,atom,proton affinity (kJ/mol)
O=CC1CCCC1C(O)=[OH+],O,867

**NC(=O)NOC(F)(F)F**

ion formed,atom,proton affinity (kJ/mol)
NC(=[OH+])NOC(F)(F)F,O,825